**Bond dissociation enthalpies of ON=C(O)n1ncnn1, computed (isolated molecules, 298.15 K, from a machine-learned potential, ±2 kJ/mol)**

bond  radicals formed                           bond dissociation enthalpy (kJ/mol)
C-H   ON=C(O)n1n[c]nn1 + hydrogen atom, [H]     509.4
C-O   ON=[C]n1ncnn1 + hydroxyl radical, [OH]    471.1
C-N   O[C]=NO + C1=N[N]N=N1                     453.1
O-H   [O]N=C(O)n1ncnn1 + hydrogen atom, [H]     383.0
O-H   [O]C(=NO)n1ncnn1 + hydrogen atom, [H]     351.5
N-O   hydroxyl radical, [OH] + [N]=C(O)n1ncnn1  280.7